A distorted molecule, computed positions (Å) and forces (eV/Å, ±0.009). Atoms in the order of the SMILES, hydrogens last

## COP(=O)(OC)OCCCCS

Energy above the relaxed shape: 0.584 eV

C1: at (1.700, -0.764, 2.296); force (-0.031, 0.011, 0.016)
O2: at (0.352, -0.315, 2.498); force (0.026, -0.013, -0.001)
P3: at (-0.427, 0.267, 1.265); force (-0.280, 0.366, 0.254)
O4: at (0.317, 1.226, 0.450); force (0.049, 0.034, -0.042)
O5: at (-1.744, 0.820, 1.915); force (-0.812, 0.441, 0.309)
C6: at (-1.830, 2.152, 2.547); force (9.600, -1.974, -1.769)
O7: at (-0.911, -1.027, 0.524); force (0.013, 0.009, 0.013)
C8: at (-1.486, -0.926, -0.798); force (0.005, 0.001, -0.011)
C9: at (-0.587, -1.619, -1.801); force (-0.041, -0.007, -0.013)
C10: at (0.787, -0.974, -1.947); force (0.028, -0.001, 0.026)
C11: at (0.735, 0.395, -2.608); force (0.019, 0.011, 0.009)
S12: at (2.317, 1.278, -2.537); force (-0.005, -0.009, -0.001)
H13: at (2.291, 0.022, 1.832); force (0.007, 0.005, -0.008)
H14: at (2.093, -1.003, 3.278); force (0.007, 0.000, 0.000)
H15: at (1.705, -1.654, 1.671); force (0.003, -0.015, -0.010)
H16: at (-1.140, 2.078, 3.449); force (-1.345, 0.296, -0.736)
H17: at (-1.261, 2.839, 1.841); force (-1.220, -0.467, 0.854)
H18: at (-2.738, 2.387, 2.734); force (-6.017, 1.310, 1.112)
H19: at (-1.636, 0.124, -1.050); force (0.006, -0.003, 0.010)
H20: at (-2.457, -1.412, -0.742); force (-0.001, 0.001, 0.003)
H21: at (-1.109, -1.624, -2.763); force (0.009, 0.000, 0.013)
H22: at (-0.478, -2.661, -1.494); force (0.006, 0.003, -0.002)
H23: at (1.246, -0.870, -0.963); force (-0.010, -0.004, -0.024)
H24: at (1.440, -1.625, -2.529); force (-0.004, 0.002, 0.002)
H25: at (0.488, 0.305, -3.666); force (0.002, -0.001, -0.007)
H26: at (-0.008, 1.035, -2.139); force (-0.014, 0.004, -0.002)
H27: at (2.215, 1.576, -1.235); force (0.000, 0.003, 0.003)